Electron affinities of radicals (calculated, gas phase, 298.15 K, machine-learned potential, ±0.02 eV)

radical	anion	electron affinity (eV)
C#Cc1ccc2c([NH])c[nH]c2c1	C#Cc1ccc2c([NH-])c[nH]c2c1	1.242
C#Cc1ccc2c(c1)[N]C=C2N	C#Cc1ccc2c(N)c[n-]c2c1	2.095
C#Cc1ccc2c(C[O])c[nH]c2c1	C#Cc1ccc2c(C[O-])c[nH]c2c1	2.169
C#Cc1ccc2c(c1)[N]C=C2CO	C#Cc1ccc2c(CO)c[n-]c2c1	2.875
[C]#Cc1ccc2c(N)c[nH]c2c1	[C-]#Cc1ccc2c(N)c[nH]c2c1	2.914
[C]#Cc1ccc2c(CO)c[nH]c2c1	[C-]#Cc1ccc2c(CO)c[nH]c2c1	3.074